Computed conformers (gas phase, atoms numbered as in the SMILES, hydrogens last, ±0.1 kcal/mol)

FC(F)(F)Oc1nsc(Br)n1

| conformer | shape | ΔE (kcal/mol) |
| --- | --- | --- |
| 1 | F1-C2-O5-C6 61°; C2-O5-C6-N7 1° | 0.00 |
| 2 | F1-C2-O5-C6 62°; C2-O5-C6-N7 180° | 0.68 |

ON[C@@H]1CCC[C@@H](Cl)C1

| conformer | shape | ΔE (kcal/mol) |
| --- | --- | --- |
| 1 | H10-O1-N2-C3 127°; O1-N2-C3-C4 -72°; N2 on C3 axial; Cl8 on C7 equatorial | 0.00 |
| 2 | H10-O1-N2-C3 -127°; O1-N2-C3-C4 -166°; N2 on C3 axial; Cl8 on C7 equatorial | 0.00 |
| 3 | H10-O1-N2-C3 125°; O1-N2-C3-C4 -73°; N2 on C3 equatorial; Cl8 on C7 axial | 0.09 |
| 4 | H10-O1-N2-C3 -125°; O1-N2-C3-C4 -57°; N2 on C3 axial; Cl8 on C7 equatorial | 1.40 |
| 5 | H10-O1-N2-C3 -129°; O1-N2-C3-C4 74°; N2 on C3 axial; Cl8 on C7 equatorial | 2.69 |